**Bond dissociation enthalpy by substituent, computed (gas phase, 298.15 K, ±0.5 kcal/mol)**

| substituent | molecule | product | bond dissociation enthalpy (kcal/mol) |
| --- | --- | --- | --- |
| acetoxy | CC(=O)OCCS(C)(=O)=O | [CH2]OC(C)=O + [CH2]S(C)(=O)=O | 92.4 |
| benzyl | CS(=O)(=O)CCCc1ccccc1 | [CH2]S(C)(=O)=O + [CH2]Cc1ccccc1 | 94.3 |
| 2-oxopropyl | CC(=O)CCCS(C)(=O)=O | [CH2]CC(C)=O + [CH2]S(C)(=O)=O | 95.1 |
| 4-pyridyl | CS(=O)(=O)CCc1ccncc1 | [CH2]S(C)(=O)=O + [CH2]c1ccncc1 | 81.8 |
| dimethylphosphoryl | CP(C)(=O)CCS(C)(=O)=O | [CH2]P(C)(C)=O + [CH2]S(C)(=O)=O | 94.2 |
| bromo | CS(=O)(=O)CCBr | [CH2]S(C)(=O)=O + [CH2]Br | 91.1 |
| allyl | C=CCCCS(C)(=O)=O | [CH2]CC=C + [CH2]S(C)(=O)=O | 93.3 |
| chloromethyl | CS(=O)(=O)CCCCl | [CH2]S(C)(=O)=O + [CH2]CCl | 92.6 |
| methylsulfinyl | CS(=O)CCS(C)(=O)=O | [CH2]S(C)=O + [CH2]S(C)(=O)=O | 92.5 |
| H | CCS(C)(=O)=O | [CH3] + [CH2]S(C)(=O)=O | 93.3 |
| methyl | CCCS(C)(=O)=O | [CH2]C + [CH2]S(C)(=O)=O | 92.3 |
| mercapto | CS(=O)(=O)CCS | [CH2]S(C)(=O)=O + [CH2]S | 85.9 |
| hydroxy | CS(=O)(=O)CCO | [CH2]S(C)(=O)=O + [CH2]O | 91.3 |

| substituent | molecule | product | bond dissociation enthalpy (kcal/mol) |
| --- | --- | --- | --- |
| hydroperoxy | CS(=O)(=O)c1ccc(OO)cc1 | CS(=O)(=O)c1[c]cc(OO)cc1 + [H] | 114.7 |
| hydroxy | CS(=O)(=O)c1ccc(O)cc1 | CS(=O)(=O)c1[c]cc(O)cc1 + [H] | 114.5 |
| phenyl | CS(=O)(=O)c1ccc(-c2ccccc2)cc1 | CS(=O)(=O)c1[c]cc(-c2ccccc2)cc1 + [H] | 114.3 |
| sulfooxy | CS(=O)(=O)c1ccc(OS(=O)(=O)O)cc1 | CS(=O)(=O)c1[c]cc(OS(=O)(=O)O)cc1 + [H] | 114.9 |
| peroxycarboxy | CS(=O)(=O)c1ccc(C(=O)OO)cc1 | CS(=O)(=O)c1[c]cc(C(=O)OO)cc1 + [H] | 114.9 |
| methoxycarbonyl | COC(=O)c1ccc(S(C)(=O)=O)cc1 | COC(=O)c1c[c]c(S(C)(=O)=O)cc1 + [H] | 114.6 |
| methylthio | CSc1ccc(S(C)(=O)=O)cc1 | CSc1c[c]c(S(C)(=O)=O)cc1 + [H] | 114.3 |
| acetyl | CC(=O)c1ccc(S(C)(=O)=O)cc1 | CC(=O)c1c[c]c(S(C)(=O)=O)cc1 + [H] | 114.3 |
| benzyl | CS(=O)(=O)c1ccc(Cc2ccccc2)cc1 | CS(=O)(=O)c1[c]cc(Cc2ccccc2)cc1 + [H] | 114.2 |
| fluoro | CS(=O)(=O)c1ccc(F)cc1 | CS(=O)(=O)c1[c]cc(F)cc1 + [H] | 114.8 |
| acetoxy | CC(=O)Oc1ccc(S(C)(=O)=O)cc1 | CC(=O)Oc1c[c]c(S(C)(=O)=O)cc1 + [H] | 114.6 |
| carbamoyl | CS(=O)(=O)c1ccc(C(N)=O)cc1 | CS(=O)(=O)c1[c]cc(C(N)=O)cc1 + [H] | 114.4 |
| silyl | CS(=O)(=O)c1ccc([SiH3])cc1 | CS(=O)(=O)c1[c]cc([SiH3])cc1 + [H] | 114.1 |
| nitro | CS(=O)(=O)c1ccc([N+](=O)[O-])cc1 | CS(=O)(=O)c1[c]cc([N+](=O)[O-])cc1 + [H] | 115.1 |
| tert-butyl | CC(C)(C)c1ccc(S(C)(=O)=O)cc1 | CC(C)(C)c1c[c]c(S(C)(=O)=O)cc1 + [H] | 114.1 |
| diazomethyl | CS(=O)(=O)c1ccc(C=[N+]=[N-])cc1 | CS(=O)(=O)c1[c]cc(C=[N+]=[N-])cc1 + [H] | 114.4 |
| methylsulfonyl | CS(=O)(=O)c1ccc(S(C)(=O)=O)cc1 | CS(=O)(=O)c1[c]cc(S(C)(=O)=O)cc1 + [H] | 114.8 |
| chloro | CS(=O)(=O)c1ccc(Cl)cc1 | CS(=O)(=O)c1[c]cc(Cl)cc1 + [H] | 114.7 |
| H | CS(=O)(=O)c1ccccc1 | CS(=O)(=O)c1[c]cccc1 + [H] | 114.4 |
| hydroxymethyl | CS(=O)(=O)c1ccc(CO)cc1 | CS(=O)(=O)c1[c]cc(CO)cc1 + [H] | 114.2 |

| substituent | molecule | product | bond dissociation enthalpy (kcal/mol) |
| --- | --- | --- | --- |
| nitro | C=Cc1cccc(NC(=O)C[N+](=O)[O-])c1 | C=Cc1c[c]ccc1 + [NH]C(=O)C[N+](=O)[O-] | 113.3 |
| hydroxy | C=Cc1cccc(NC(=O)CO)c1 | C=Cc1c[c]ccc1 + [NH]C(=O)CO | 111.1 |
| isopropyl | C=Cc1cccc(NC(=O)CC(C)C)c1 | C=Cc1c[c]ccc1 + CC(C)CC([NH])=O | 110.5 |
| methoxycarbonyl | C=Cc1cccc(NC(=O)CC(=O)OC)c1 | C=Cc1c[c]ccc1 + COC(=O)CC([NH])=O | 113.3 |
| formyl | C=Cc1cccc(NC(=O)CC=O)c1 | C=Cc1c[c]ccc1 + [NH]C(=O)CC=O | 112.8 |
| cyano | C=Cc1cccc(NC(=O)CC#N)c1 | C=Cc1c[c]ccc1 + N#CCC([NH])=O | 113.5 |
| acetoxy | C=Cc1cccc(NC(=O)COC(C)=O)c1 | C=Cc1c[c]ccc1 + CC(=O)OCC([NH])=O | 111.7 |
| tert-butyl | C=Cc1cccc(NC(=O)CC(C)(C)C)c1 | C=Cc1c[c]ccc1 + CC(C)(C)CC([NH])=O | 110.4 |
| amino | C=Cc1cccc(NC(=O)CN)c1 | C=Cc1c[c]ccc1 + [NH]C(=O)CN | 112.6 |
| fluoro | C=Cc1cccc(NC(=O)CF)c1 | C=Cc1c[c]ccc1 + [NH]C(=O)CF | 114.6 |
| methyl | C=Cc1cccc(NC(=O)CC)c1 | C=Cc1c[c]ccc1 + CCC([NH])=O | 109.8 |
| mercapto | C=Cc1cccc(NC(=O)CS)c1 | C=Cc1c[c]ccc1 + [NH]C(=O)CS | 112.2 |
| chloro | C=Cc1cccc(NC(=O)CCl)c1 | C=Cc1c[c]ccc1 + [NH]C(=O)CCl | 113.4 |
| carboxy | C=Cc1cccc(NC(=O)CC(=O)O)c1 | C=Cc1c[c]ccc1 + [NH]C(=O)CC(=O)O | 113.1 |
| acetyl | C=Cc1cccc(NC(=O)CC(C)=O)c1 | C=Cc1c[c]ccc1 + CC(=O)CC([NH])=O | 113.0 |
| aminomethyl | C=Cc1cccc(NC(=O)CCN)c1 | C=Cc1c[c]ccc1 + [NH]C(=O)CCN | 112.3 |
| carbamoyl | C=Cc1cccc(NC(=O)CC(N)=O)c1 | C=Cc1c[c]ccc1 + [NH]C(=O)CC(N)=O | 113.1 |
| H | C=Cc1cccc(NC(C)=O)c1 | C=Cc1c[c]ccc1 + CC([NH])=O | 109.8 |
| bromo | C=Cc1cccc(NC(=O)CBr)c1 | C=Cc1c[c]ccc1 + [NH]C(=O)CBr | 112.6 |
| hydroxymethyl | C=Cc1cccc(NC(=O)CCO)c1 | C=Cc1c[c]ccc1 + [NH]C(=O)CCO | 111.2 |